Bond strengths (computed, gas phase, 298.15 K, ±0.02 eV)

COc1cccn1CO

bond: radicals formed; bond dissociation enthalpy (eV)
C-H: COc1cc[c]n1CO + hydrogen atom, [H]; 5.216
C-H: COc1[c]ccn1CO + hydrogen atom, [H]; 5.203
C-H: COc1c[c]cn1CO + hydrogen atom, [H]; 5.167
C-O: methoxy radical, C[O] + OCn1[c]ccc1; 4.674
O-H: COc1cccn1C[O] + hydrogen atom, [H]; 4.635
C-H: [CH2]Oc1cccn1CO + hydrogen atom, [H]; 4.273
C-H: COc1cccn1[CH]O + hydrogen atom, [H]; 4.082
C-O: [CH2]n1cccc1OC + hydroxyl radical, [OH]; 3.936
C-N: COC1=CC=C[N]1 + [CH2]O; 2.893
C-O: methyl radical, [CH3] + [O]c1cccn1CO; 1.944

C=C(C#N)COC=CO

C-C: C=[C]COC=CO + [C]#N; 5.602
C-H: [CH]=C(C#N)COC=CO + hydrogen atom, [H]; 4.921
C-H: C=C(C#N)COC=[C]O + hydrogen atom, [H]; 4.827
C-H: C=C(C#N)CO[C]=CO + hydrogen atom, [H]; 4.819
C-O: [CH]=COCC(=C)C#N + hydroxyl radical, [OH]; 4.711
C-O: C=C(C#N)C[O] + [CH]=CO; 4.307
C-C: C=[C]C#N + [CH2]OC=CO; 4.050
C-H: C=C(C#N)[CH]OC=CO + hydrogen atom, [H]; 3.570
O-H: C=C(C#N)COC=C[O] + hydrogen atom, [H]; 3.421
C-O: [CH2]C(=C)C#N + [O]C=CO; 1.646